# Conformers, computed (gas phase, atoms numbered as in the SMILES, hydrogens last, machine-learned potential, ±0.4 kJ/mol)

## CC(=O)Nc1cnc(F)cn1

conformer	shape	relative energy (kJ/mol)
1	C1-C2-N4-C5 178°; C2-N4-C5-C6 1°	0.0
2	C1-C2-N4-C5 0°; C2-N4-C5-C6 -180°	17.3
3	C1-C2-N4-C5 0°; C2-N4-C5-C6 0°	21.4

## CC(=O)Nc1cnc(N)cn1

conformer	shape	relative energy (kJ/mol)
1	C1-C2-N4-C5 -177°; C2-N4-C5-C6 -4°; N7-C8-N9-H17 19°	0.0
2	C1-C2-N4-C5 1°; C2-N4-C5-C6 -177°; N7-C8-N9-H17 -153°	16.7
3	C1-C2-N4-C5 0°; C2-N4-C5-C6 2°; N7-C8-N9-H17 -153°	20.0

## CC(=O)Nc1cnc(NC(C)=O)cn1

conformer	shape	relative energy (kJ/mol)
1	C1-C2-N4-C5 178°; C2-N4-C5-C6 1°; N7-C8-N9-C10 179°; C8-N9-C10-C11 -178°	0.0
2	C1-C2-N4-C5 1°; C2-N4-C5-C6 180°; N7-C8-N9-C10 -180°; C8-N9-C10-C11 179°	17.0
3	C1-C2-N4-C5 0°; C2-N4-C5-C6 0°; N7-C8-N9-C10 -179°; C8-N9-C10-C11 -179°	21.7

## CC(=O)Nc1cnc([N+](=O)[O-])cn1

conformer	shape	relative energy (kJ/mol)
1	C1-C2-N4-C5 179°; C2-N4-C5-C6 0°; N7-C8-N9-O10 -179°	0.0
2	C1-C2-N4-C5 0°; C2-N4-C5-C6 179°; N7-C8-N9-O10 179°	15.1
3	C1-C2-N4-C5 -1°; C2-N4-C5-C6 1°; N7-C8-N9-O10 180°	20.8
4	C1-C2-N4-C5 178°; C2-N4-C5-C6 -163°; N7-C8-N9-O10 179°	32.5

## CC(=O)Oc1cnc(C#N)cn1

conformer	shape	relative energy (kJ/mol)
1	C1-C2-O4-C5 180°; C2-O4-C5-C6 57°	0.0
2	C1-C2-O4-C5 -33°; C2-O4-C5-C6 151°	14.4

## CC(=O)Oc1cnc(C(F)(F)F)cn1

conformer	shape	relative energy (kJ/mol)
1	C1-C2-O4-C5 179°; C2-O4-C5-C6 62°; N7-C8-C9-F10 62°	0.0
2	C1-C2-O4-C5 -32°; C2-O4-C5-C6 150°; N7-C8-C9-F10 180°	13.9